**Enthalpies of isomers (computed, isolated molecules, 298.15 K)**

C7H8O3 (±0.009 eV)

isomer: relative enthalpy (eV)
C=C[C@@H]1C[C@H](C=O)OC1=O: 0.000
C=C[C@@H]1C[C@@H](C=O)OC1=O: 0.002

C8H11F3 (±0.02 eV)

FC(F)(F)C/C=C/CC1CC1: 0.000
FC(F)(F)[C@@H]1CC[C@H]1C1CC1: 0.111

C15H16Si (±0.011 eV)

Cc1ccc(/C=C/c2cccc([SiH3])c2)cc1: 0.000
Cc1ccc(/C=C\c2cccc([SiH3])c2)cc1: 0.118